# Computed geometry and vibrations (isolated molecules, Å, at the energy minimum)

## C=C[C@H](C)S/C=C/OC, C7H12OS

Vibrational wavenumbers, cm⁻¹: 47, 56, 62, 107, 206, 225, 232, 262, 274, 304, 329, 336, 387, 463, 573, 650, 738, 798, 880, 909, 932, 970, 976, 982, 1017, 1052, 1106, 1184, 1189, 1194, 1246, 1251, 1282, 1313, 1327, 1349, 1409, 1460, 1474, 1500, 1503, 1503, 1515, 1653, 1685, 3025, 3038, 3063, 3094, 3118, 3126, 3140, 3151, 3164, 3200, 3207, 3236
Zero-point energy: 110.8 kcal/mol
Entropy at 298.15 K (vibrations below 60 cm^-1 counted as 60): 439.5 J/(mol K)
Rotational constants (GHz): 2.280, 0.724, 0.590

21
C=C[C@H](C)S/C=C/OC C7H12OS
H 1.5928 -1.6204 2.3348
H 1.1034 -1.6503 -3.0723
H -2.4918 1.9589 1.8970
C -1.9860 1.0809 2.2956
C 1.1324 -0.7165 1.9634
H -0.4975 1.5506 -2.4587
H -1.5565 1.3321 3.2644
C 0.0297 0.6269 -2.2661
H 0.2064 -1.0926 -1.0240
H 2.2722 -0.7739 -2.0562
H 2.4705 -0.7926 -3.8261
C -0.3084 -0.1683 -1.2414
O 0.9989 0.4152 -3.1781
H -0.8329 -1.4367 2.1297
S -1.6949 0.2517 -0.2553
H -2.7264 0.2945 2.4428
C -0.1915 -0.6049 1.8568
C -0.8901 0.6107 1.3487
H 1.7857 0.1002 1.6846
C 1.7513 -0.7744 -3.0149
H -0.1674 1.4090 1.1755

## C=C[C@H](C)S/C=C\OC, C7H12OS

Vibrational wavenumbers, cm⁻¹: 28, 63, 86, 97, 126, 175, 194, 229, 288, 296, 308, 379, 456, 471, 640, 692, 722, 735, 770, 879, 901, 930, 986, 1011, 1013, 1054, 1110, 1155, 1184, 1195, 1212, 1254, 1296, 1315, 1334, 1386, 1409, 1458, 1482, 1500, 1504, 1505, 1514, 1676, 1685, 3025, 3038, 3096, 3102, 3121, 3124, 3140, 3150, 3151, 3159, 3205, 3236
Zero-point energy: 110.4 kcal/mol
Entropy at 298.15 K (vibrations below 60 cm^-1 counted as 60): 442.5 J/(mol K)
Rotational constants (GHz): 1.791, 0.966, 0.822

21
C=C[C@H](C)S/C=C\OC C7H12OS
C -0.4375 1.3574 -1.4058
H -1.1692 1.7204 -2.1121
H 1.9645 -1.5654 -2.3946
H -2.5905 -0.1330 1.1137
H 0.4534 0.1492 -2.8863
O 1.4183 -0.0708 -1.0631
C -1.5821 -0.4708 0.8977
H -0.5080 0.1055 3.3828
C -0.4857 0.4691 1.2643
H -0.3753 -1.9854 0.0789
C 2.4143 -0.7846 -1.7790
H 0.4801 -0.0005 1.0926
H -1.5610 1.4310 2.8767
H 0.1896 1.6698 2.9357
H -2.1996 -2.3041 0.0589
C 0.4679 0.4828 -1.8543
S -0.5653 1.9769 0.2258
H 2.9941 -0.1111 -2.4110
C -1.3774 -1.6512 0.3142
H 3.0659 -1.2377 -1.0394
C -0.5967 0.9527 2.7043

## C=C[C@H](C)S/C=C/S(C)(=O)=O, C7H12O2S2

Vibrational wavenumbers, cm⁻¹: 24, 44, 59, 85, 116, 193, 199, 218, 232, 236, 297, 308, 314, 326, 341, 434, 463, 508, 529, 650, 735, 749, 778, 834, 866, 882, 949, 966, 976, 982, 985, 1015, 1057, 1111, 1166, 1196, 1207, 1255, 1297, 1316, 1330, 1351, 1374, 1414, 1461, 1463, 1463, 1502, 1504, 1616, 1686, 3042, 3060, 3074, 3123, 3132, 3144, 3156, 3164, 3165, 3177, 3200, 3241
Zero-point energy: 114.0 kcal/mol
Entropy at 298.15 K (vibrations below 60 cm^-1 counted as 60): 484.7 J/(mol K)
Rotational constants (GHz): 1.726, 0.381, 0.342

23
C=C[C@H](C)S/C=C/S(C)(=O)=O C7H12O2S2
H 1.2602 2.6173 0.4197
H 2.2113 0.5093 1.0413
H 3.7648 -0.8187 -1.2404
H -0.3455 0.4228 0.4911
H -4.8570 -0.0970 -0.0371
C 2.2804 0.1070 0.0306
H -4.1303 -1.6542 -0.5149
H 3.9883 -1.1474 0.4829
C -1.4413 -1.3510 0.6292
H 4.3901 0.4452 -0.1778
C 3.6942 -0.3895 -0.2410
C -3.9341 -0.6062 -0.3065
O -3.5053 -1.2228 2.1684
S -2.8819 -0.4875 1.1078
C -0.3205 -0.6581 0.4037
S 1.1953 -1.3676 -0.0346
H -1.5250 -2.4279 0.5882
H 1.9178 0.8478 -2.0028
C 1.3552 2.3257 -0.6184
H 1.0456 3.0410 -1.3659
O -2.5445 0.8962 1.2835
H -3.4548 -0.1154 -1.1481
C 1.8373 1.1308 -0.9587

## C=C[C@H](C)S/C=C\S(C)(=O)=O, C7H12O2S2

Vibrational wavenumbers, cm⁻¹: 37, 43, 80, 86, 103, 169, 222, 225, 234, 256, 309, 311, 315, 348, 398, 461, 475, 528, 601, 659, 669, 701, 739, 780, 868, 882, 942, 953, 977, 980, 985, 1019, 1057, 1109, 1163, 1182, 1195, 1252, 1316, 1329, 1340, 1351, 1376, 1414, 1460, 1462, 1462, 1501, 1504, 1598, 1685, 3041, 3055, 3067, 3122, 3130, 3142, 3151, 3156, 3160, 3172, 3212, 3239
Zero-point energy: 114.0 kcal/mol
Entropy at 298.15 K (vibrations below 60 cm^-1 counted as 60): 479.2 J/(mol K)
Rotational constants (GHz): 1.931, 0.407, 0.370

23
C=C[C@H](C)S/C=C\S(C)(=O)=O C7H12O2S2
C -0.5720 0.4396 0.7692
C -1.3101 0.4417 -2.2535
H 0.6963 0.9281 -1.7349
H 0.0869 -1.8199 -2.9424
H 2.1479 -0.6027 2.0047
C -1.7081 1.7057 -2.3972
H -0.9942 1.3065 2.6560
O -0.1773 -2.0619 2.4642
H 1.6946 -1.2257 -2.5114
H 0.7805 -0.4490 -3.8144
C 0.7006 -0.9250 -2.8386
H -2.7168 1.9456 -2.6990
H -1.0279 2.5311 -2.2287
S 0.0809 -0.8050 3.1067
C -0.5734 0.4758 2.1088
H -2.0045 -0.3736 -2.4268
S 0.0407 -0.8336 -0.2372
C 1.8257 -0.5345 3.0409
H 2.2743 -1.3293 3.6332
O -0.3568 -0.5674 4.4499
C 0.0681 0.0438 -1.8468
H 2.0513 0.4372 3.4703
H -1.0068 1.2726 0.2272

## C=C[C@H](C)S/C=C\c1ccc(N)cc1, C12H15NS

Vibrational wavenumbers, cm⁻¹: 18, 28, 68, 74, 99, 132, 167, 220, 232, 279, 282, 306, 308, 316, 386, 416, 448, 459, 466, 533, 617, 628, 649, 678, 698, 721, 742, 754, 823, 827, 846, 870, 883, 937, 946, 955, 968, 984, 1017, 1031, 1056, 1094, 1110, 1149, 1195, 1199, 1207, 1244, 1251, 1310, 1314, 1328, 1341, 1362, 1396, 1411, 1461, 1465, 1500, 1504, 1555, 1620, 1646, 1655, 1672, 1685, 3040, 3065, 3120, 3128, 3141, 3145, 3154, 3166, 3171, 3171, 3183, 3205, 3237, 3567, 3670
Zero-point energy: 151.1 kcal/mol
Entropy at 298.15 K (vibrations below 60 cm^-1 counted as 60): 507.0 J/(mol K)
Rotational constants (GHz): 1.736, 0.239, 0.215

29
C=C[C@H](C)S/C=C\c1ccc(N)cc1 C12H15NS
C 3.1437 2.1501 -1.6242
C 0.8089 2.6855 -1.7513
H 3.6146 0.2051 -0.8871
H -4.0662 -0.7938 1.5261
H -3.1268 -2.9609 0.4591
N 2.4532 4.3058 -2.4995
H -3.1109 0.0747 2.7327
H -3.7925 -1.5159 3.1146
H 4.1807 2.4198 -1.7788
S -1.3645 -0.4785 0.5546
C 2.8196 0.9004 -1.1243
C 0.4919 1.4334 -1.2448
H 2.0704 -1.5065 -0.4328
C -2.0793 -1.5931 1.8153
C -2.3681 -2.9357 1.2344
C -1.7484 -4.0563 1.6042
C 1.4910 0.5128 -0.9063
H -0.5504 1.1709 -1.1394
H 0.1432 -2.3417 0.5658
C -3.3400 -0.9106 2.3307
H -0.9848 -4.0459 2.3717
H -1.3469 -1.6847 2.6183
H 1.7532 5.0142 -2.3560
C 1.2370 -0.8165 -0.3594
H 0.0153 3.3727 -2.0160
H 3.3706 4.6452 -2.2637
C 0.1385 -1.3090 0.2397
C 2.1380 3.0666 -1.9386
H -1.9910 -5.0081 1.1551